**Calculated conformers (gas phase, atoms numbered as in the SMILES, hydrogens last, from a machine-learned potential, ±0.1 kcal/mol)**

CP(C)S/C(=N\c1nnno1)[C@H]1CCCOC1

{"conformer": "1", "shape": "C1-P2-S4-C5 137°; P2-S4-C5-N6 23°; C5-N6-C7-N8 62°; S4-C5-C12-C13 82°; C5 on C12 axial", "relative_energy_kcal_per_mol": 0.00}
{"conformer": "2", "shape": "C1-P2-S4-C5 154°; P2-S4-C5-N6 116°; C5-N6-C7-N8 -82°; S4-C5-C12-C13 177°; C5 on C12 axial", "relative_energy_kcal_per_mol": 0.51}
{"conformer": "3", "shape": "C1-P2-S4-C5 123°; P2-S4-C5-N6 -22°; C5-N6-C7-N8 -61°; S4-C5-C12-C13 -72°; C5 on C12 axial", "relative_energy_kcal_per_mol": 0.85}
{"conformer": "4", "shape": "C1-P2-S4-C5 122°; P2-S4-C5-N6 -157°; C5-N6-C7-N8 -67°; S4-C5-C12-C13 61°; C5 on C12 axial", "relative_energy_kcal_per_mol": 1.12}
{"conformer": "5", "shape": "C1-P2-S4-C5 128°; P2-S4-C5-N6 90°; C5-N6-C7-N8 -80°; S4-C5-C12-C13 -61°", "relative_energy_kcal_per_mol": 5.57}

CP(C)S[C@]1(Cl)C[C@H]1NCC(=O)c1ccc(C(=O)O)nn1

{"conformer": "1", "shape": "C1-P2-S4-C5 -156°; P2-S4-C5-Cl6 -77°; C7-C8-N9-C10 -115°; C8-N9-C10-C11 -53°; N9-C10-C11-O12 132°; hydrogen bond O19-H···N20 1.99 Å", "relative_energy_kcal_per_mol": 0.00}
{"conformer": "2", "shape": "C1-P2-S4-C5 -154°; P2-S4-C5-Cl6 -73°; C7-C8-N9-C10 -83°; C8-N9-C10-C11 -71°; N9-C10-C11-O12 -8°; hydrogen bond O19-H···N20 2.00 Å", "relative_energy_kcal_per_mol": 0.75}
{"conformer": "3", "shape": "C1-P2-S4-C5 -111°; P2-S4-C5-Cl6 -67°; C7-C8-N9-C10 165°; C8-N9-C10-C11 -86°; N9-C10-C11-O12 -63°", "relative_energy_kcal_per_mol": 2.96}
{"conformer": "4", "shape": "C1-P2-S4-C5 -149°; P2-S4-C5-Cl6 -176°; C7-C8-N9-C10 150°; C8-N9-C10-C11 -162°; N9-C10-C11-O12 12°; hydrogen bond O19-H···N20 2.00 Å", "relative_energy_kcal_per_mol": 3.08}
{"conformer": "5", "shape": "C1-P2-S4-C5 -65°; P2-S4-C5-Cl6 72°; C7-C8-N9-C10 -76°; C8-N9-C10-C11 62°; N9-C10-C11-O12 -117°; hydrogen bond O19-H···N20 2.00 Å", "relative_energy_kcal_per_mol": 3.44}

CP(C)SCC(=O)c1nnns1

{"conformer": "1", "shape": "C1-P2-S4-C5 158°; P2-S4-C5-C6 79°; S4-C5-C6-O7 -97°; C5-C6-C8-N9 13°", "relative_energy_kcal_per_mol": 0.00}
{"conformer": "2", "shape": "C1-P2-S4-C5 -142°; P2-S4-C5-C6 -67°; S4-C5-C6-O7 8°; C5-C6-C8-N9 3°", "relative_energy_kcal_per_mol": 0.47}
{"conformer": "3", "shape": "C1-P2-S4-C5 -34°; P2-S4-C5-C6 -74°; S4-C5-C6-O7 104°; C5-C6-C8-N9 -15°", "relative_energy_kcal_per_mol": 1.32}
{"conformer": "4", "shape": "C1-P2-S4-C5 -87°; P2-S4-C5-C6 -56°; S4-C5-C6-O7 -83°; C5-C6-C8-N9 11°", "relative_energy_kcal_per_mol": 1.45}

CP(C)Sc1cccc2ccccc12

{"conformer": "1", "shape": "C1-P2-S4-C5 53°; P2-S4-C5-C6 -87°", "relative_energy_kcal_per_mol": 0.00}
{"conformer": "2", "shape": "C1-P2-S4-C5 92°; P2-S4-C5-C6 -104°", "relative_energy_kcal_per_mol": 1.50}
{"conformer": "3", "shape": "C1-P2-S4-C5 -162°; P2-S4-C5-C6 84°", "relative_energy_kcal_per_mol": 1.69}
{"conformer": "4", "shape": "C1-P2-S4-C5 -170°; P2-S4-C5-C6 81°", "relative_energy_kcal_per_mol": 1.70}

CP(C)Sc1coc(C#N)n1

{"conformer": "1", "shape": "C1-P2-S4-C5 -57°; P2-S4-C5-C6 -105°", "relative_energy_kcal_per_mol": 0.00}
{"conformer": "2", "shape": "C1-P2-S4-C5 58°; P2-S4-C5-C6 108°", "relative_energy_kcal_per_mol": 0.00}
{"conformer": "3", "shape": "C1-P2-S4-C5 -97°; P2-S4-C5-C6 -131°", "relative_energy_kcal_per_mol": 0.35}
{"conformer": "4", "shape": "C1-P2-S4-C5 -125°; P2-S4-C5-C6 -2°", "relative_energy_kcal_per_mol": 1.32}

18
CP(C)Sc1coc(C#N)n1 conformer 1, 0.00 kcal/mol
C 0.519 -0.842 -2.186
P 1.808 0.296 -1.559
C 0.783 1.779 -1.238
S 2.160 -0.426 0.407
C 0.597 -0.366 1.186
C 0.175 0.541 2.105
O -1.085 0.209 2.499
C -1.364 -0.897 1.774
C -2.647 -1.491 1.953
N -3.691 -1.967 2.097
N -0.422 -1.294 0.983
H 0.943 -1.838 -2.300
H -0.351 -0.898 -1.533
H 0.212 -0.482 -3.169
H 1.379 2.532 -0.725
H -0.107 1.554 -0.649
H 0.471 2.185 -2.202
H 0.619 1.407 2.557

18
CP(C)Sc1coc(C#N)n1 conformer 2, 0.00 kcal/mol
C -0.338 0.355 2.372
P -1.657 1.107 1.348
C -2.221 -0.376 0.433
S -0.567 2.156 -0.141
C 0.411 0.938 -0.925
C 0.239 0.433 -2.175
O 1.244 -0.447 -2.432
C 1.976 -0.436 -1.296
C 3.117 -1.287 -1.242
N 4.041 -1.982 -1.200
N 1.548 0.357 -0.368
H -0.823 -0.277 3.118
H 0.208 1.142 2.888
H 0.362 -0.241 1.789
H -2.728 -1.031 1.142
H -1.397 -0.924 -0.023
H -2.934 -0.083 -0.336
H -0.483 0.596 -2.952

18
CP(C)Sc1coc(C#N)n1 conformer 3, 0.35 kcal/mol
C -0.114 -1.476 -1.841
P 0.779 0.055 -1.374
C 2.436 -0.353 -2.052
S 1.285 -0.389 0.650
C -0.033 0.433 1.443
C 0.031 1.295 2.489
O -1.240 1.645 2.837
C -2.009 0.977 1.953
C -3.420 1.150 2.047
N -4.565 1.292 2.131
N -1.368 0.238 1.108
H -0.293 -1.457 -2.917
H -1.074 -1.489 -1.328
H 0.451 -2.370 -1.582
H 2.356 -0.378 -3.139
H 2.799 -1.322 -1.708
H 3.148 0.422 -1.776
H 0.832 1.726 3.058

18
CP(C)Sc1coc(C#N)n1 conformer 4, 1.32 kcal/mol
C -1.791 2.129 -0.842
P -0.159 1.594 -0.200
C 0.932 2.536 -1.333
S -0.022 -0.304 -1.138
C 0.237 -1.330 0.256
C 0.365 -1.071 1.584
O 0.556 -2.263 2.228
C 0.532 -3.173 1.238
C 0.708 -4.541 1.596
N 0.850 -5.650 1.893
N 0.348 -2.696 0.050
H -1.930 3.181 -0.589
H -2.576 1.550 -0.361
H -1.867 2.009 -1.922
H 0.837 3.595 -1.092
H 0.668 2.385 -2.379
H 1.964 2.234 -1.175
H 0.349 -0.185 2.187

CP(C)Sc1nnc(Sc2nnon2)o1

{"conformer": "1", "shape": "C1-P2-S4-C5 -50°; P2-S4-C5-N6 -8°; N7-C8-S9-C10 123°; C8-S9-C10-N11 -21°", "relative_energy_kcal_per_mol": 0.00}
{"conformer": "2", "shape": "C1-P2-S4-C5 -54°; P2-S4-C5-N6 4°; N7-C8-S9-C10 -124°; C8-S9-C10-N11 22°", "relative_energy_kcal_per_mol": 0.00}
{"conformer": "3", "shape": "C1-P2-S4-C5 -52°; P2-S4-C5-N6 -2°; N7-C8-S9-C10 -12°; C8-S9-C10-N11 -70°", "relative_energy_kcal_per_mol": 0.34}
{"conformer": "4", "shape": "C1-P2-S4-C5 -176°; P2-S4-C5-N6 -21°; N7-C8-S9-C10 131°; C8-S9-C10-N11 -32°", "relative_energy_kcal_per_mol": 0.65}